# Proton affinities of COC(=O)CC(=O)OC(C)CC=O (computed, isolated molecules, 298.15 K, ±0.6 kcal/mol)

ion formed                  atom  proton affinity (kcal/mol)
COC(=O)CC(=[OH+])OC(C)CC=O  O     216.4
COC(=[OH+])CC(=O)OC(C)CC=O  O     212.6
C[OH+]C(=O)CC(=O)OC(C)CC=O  O     197.3
COC(=O)CC(=O)[OH+]C(C)CC=O  O     191.7